Calculated positions (Å), a relaxed molecule. Atoms in the order of the SMILES, hydrogens last

# CC(C)(C)C1=CCC[C@H]1C(F)F

Double bond: C5=C6

| atom | x (Å) | y (Å) | z (Å) |
| --- | --- | --- | --- |
| C1 | 1.730 | 1.411 | -1.263 |
| C2 | 1.265 | 0.216 | -0.431 |
| C3 | 1.539 | -1.060 | -1.240 |
| C4 | 2.085 | 0.178 | 0.861 |
| C5 | -0.215 | 0.332 | -0.121 |
| C6 | -1.135 | 0.946 | -0.873 |
| C7 | -2.525 | 0.836 | -0.319 |
| C8 | -2.282 | 0.346 | 1.116 |
| C9 | -0.876 | -0.286 | 1.103 |
| C10 | -0.942 | -1.795 | 1.040 |
| F11 | -1.567 | -2.276 | 2.152 |
| F12 | -1.679 | -2.202 | -0.029 |
| H13 | 2.802 | 1.334 | -1.452 |
| H14 | 1.539 | 2.348 | -0.741 |
| H15 | 1.227 | 1.447 | -2.228 |
| H16 | 2.602 | -1.128 | -1.478 |
| H17 | 1.265 | -1.962 | -0.694 |
| H18 | 0.975 | -1.049 | -2.171 |
| H19 | 1.905 | 1.067 | 1.466 |
| H20 | 3.148 | 0.139 | 0.623 |
| H21 | 1.850 | -0.699 | 1.466 |
| H22 | -0.924 | 1.450 | -1.807 |
| H23 | -3.064 | 1.784 | -0.344 |
| H24 | -3.110 | 0.118 | -0.897 |
| H25 | -2.273 | 1.195 | 1.796 |
| H26 | -3.041 | -0.351 | 1.466 |
| H27 | -0.328 | -0.055 | 2.018 |
| H28 | 0.028 | -2.285 | 0.981 |